## Tautomeric equilibria, computed (isolated molecules, 298.15 K, ±0.4 to 0.9 kcal/mol)

tautomer A	tautomer B	ΔH (A to B) (kcal/mol)	ΔG (A to B) (kcal/mol)
C=c1c(OC(F)(F)F)nc(=C(C)O)nc1C(F)(F)C#N	CC(=O)c1nc(OC(F)(F)F)c(C)c(C(F)(F)C#N)n1	-15.6	-16.7
C=C(O)c1nc(OC(F)(F)F)c(C)c(C(F)(F)C#N)n1	CC(=O)c1nc(OC(F)(F)F)c(C)c(C(F)(F)C#N)n1	-3.9	-4.7
O=S(=O)(CS)NC=CO	O=CCNS(=O)(=O)CS	-7.5	-6.8